Computed conformers (isolated molecules, atoms numbered as in the SMILES, hydrogens last, ±0.4 kJ/mol)

**CC(=O)N/C=C\C=C/F**

| conformer | shape | ΔE (kJ/mol) |
| --- | --- | --- |
| 1 | C1-C2-N4-C5 179°; C2-N4-C5-C6 180°; C5-C6-C7-C8 -180° | 0.0 |
| 2 | C1-C2-N4-C5 -174°; C2-N4-C5-C6 -175°; C5-C6-C7-C8 -34° | 1.1 |
| 3 | C1-C2-N4-C5 179°; C2-N4-C5-C6 174°; C5-C6-C7-C8 34° | 1.2 |
| 4 | C1-C2-N4-C5 1°; C2-N4-C5-C6 180°; C5-C6-C7-C8 -180° | 4.4 |
| 5 | C1-C2-N4-C5 -2°; C2-N4-C5-C6 175°; C5-C6-C7-C8 36° | 10.3 |

17
CC(=O)N/C=C\C=C/F conformer 1, 0.0 kJ/mol
C 1.53 -1.24 -2.47
C 1.23 0.08 -1.81
O 1.66 1.14 -2.23
N 0.45 0.01 -0.67
C 0.11 1.13 0.06
C -0.65 1.13 1.17
C -1.23 -0.04 1.79
C -1.98 -0.02 2.89
F -2.26 1.14 3.52
H 0.84 -2.03 -2.17
H 2.54 -1.54 -2.20
H 1.49 -1.10 -3.54
H 0.12 -0.90 -0.39
H 0.51 2.04 -0.35
H -0.84 2.09 1.64
H -1.07 -1.03 1.37
H -2.43 -0.87 3.37

17
CC(=O)N/C=C\C=C/F conformer 2, 1.1 kJ/mol
C -1.17 -0.08 -2.60
C -0.02 -0.70 -1.84
O 0.76 -1.48 -2.35
N 0.08 -0.30 -0.53
C 1.14 -0.69 0.27
C 1.29 -0.43 1.58
C 0.39 0.27 2.48
C -0.43 1.30 2.26
F -0.54 1.91 1.06
H -1.56 -0.81 -3.30
H -0.78 0.76 -3.18
H -1.96 0.28 -1.95
H -0.56 0.39 -0.19
H 1.87 -1.28 -0.26
H 2.16 -0.86 2.04
H 0.39 -0.06 3.51
H -1.06 1.76 3.00

17
CC(=O)N/C=C\C=C/F conformer 3, 1.2 kJ/mol
C -2.35 -0.06 -1.62
C -1.95 -0.25 -0.18
O -2.74 -0.53 0.70
N -0.60 -0.09 0.06
C -0.07 -0.21 1.34
C 1.23 -0.19 1.67
C 2.40 -0.07 0.81
C 2.56 0.59 -0.33
F 1.59 1.35 -0.89
H -2.58 -1.04 -2.04
H -3.26 0.53 -1.65
H -1.58 0.41 -2.22
H -0.01 0.21 -0.69
H -0.83 -0.36 2.09
H 1.44 -0.34 2.72
H 3.29 -0.58 1.14
H 3.47 0.62 -0.91

17
CC(=O)N/C=C\C=C/F conformer 4, 4.4 kJ/mol
C -0.48 -0.06 -2.97
C -0.09 1.04 -2.01
O 0.10 2.19 -2.37
N 0.04 0.71 -0.68
C -0.13 -0.55 -0.11
C 0.02 -0.83 1.19
C 0.37 0.12 2.22
C 0.50 -0.18 3.51
F 0.32 -1.44 3.96
H -1.44 -0.49 -2.69
H 0.26 -0.86 -2.96
H -0.54 0.37 -3.96
H 0.31 1.48 -0.10
H -0.39 -1.33 -0.81
H -0.14 -1.85 1.50
H 0.53 1.16 1.98
H 0.76 0.51 4.30

**CC(=O)N/C=C\C=C/N**

| conformer | shape | ΔE (kJ/mol) |
| --- | --- | --- |
| 1 | C1-C2-N4-C5 177°; C2-N4-C5-C6 178°; C5-C6-C7-C8 46°; C7-C8-N9-H18 26° | 0.0 |
| 2 | C1-C2-N4-C5 178°; C2-N4-C5-C6 -180°; C5-C6-C7-C8 174°; C7-C8-N9-H18 -23° | 8.4 |
| 3 | C1-C2-N4-C5 172°; C2-N4-C5-C6 -179°; C5-C6-C7-C8 -52°; C7-C8-N9-H18 162° | 8.6 |
| 4 | C1-C2-N4-C5 -1°; C2-N4-C5-C6 175°; C5-C6-C7-C8 46°; C7-C8-N9-H18 26° | 9.5 |
| 5 | C1-C2-N4-C5 0°; C2-N4-C5-C6 178°; C5-C6-C7-C8 173°; C7-C8-N9-H18 -24° | 13.5 |

19
CC(=O)N/C=C\C=C/N conformer 1, 0.0 kJ/mol
C 0.79 -2.75 0.61
C 0.48 -1.97 -0.64
O 0.70 -2.40 -1.75
N -0.06 -0.73 -0.43
C -0.35 0.15 -1.47
C -0.91 1.36 -1.32
C -1.30 1.99 -0.06
C -0.56 2.06 1.06
N 0.71 1.50 1.22
H 0.55 -3.79 0.45
H 0.25 -2.38 1.48
H 1.86 -2.67 0.81
H -0.17 -0.41 0.52
H -0.10 -0.25 -2.44
H -1.15 1.89 -2.23
H -2.26 2.50 -0.04
H -0.96 2.54 1.94
H 1.22 1.40 0.36
H 1.27 1.96 1.92

19
CC(=O)N/C=C\C=C/N conformer 2, 8.4 kJ/mol
C 2.84 1.35 -1.83
C 1.51 1.79 -1.27
O 1.13 2.94 -1.32
N 0.77 0.79 -0.68
C -0.45 1.04 -0.07
C -1.20 0.09 0.52
C -0.88 -1.32 0.61
C -1.59 -2.22 1.31
N -2.75 -1.98 2.02
H 3.01 1.88 -2.76
H 2.89 0.27 -2.01
H 3.62 1.63 -1.13
H 1.15 -0.14 -0.67
H -0.75 2.07 -0.12
H -2.14 0.43 0.95
H -0.03 -1.70 0.07
H -1.29 -3.26 1.29
H -2.90 -1.03 2.32
H -2.95 -2.63 2.76

19
CC(=O)N/C=C\C=C/N conformer 3, 8.6 kJ/mol
C -2.14 -0.23 1.94
C -1.70 0.77 0.91
O -2.17 1.89 0.83
N -0.73 0.32 0.04
C -0.32 1.05 -1.07
C 0.62 0.60 -1.93
C 1.37 -0.65 -1.79
C 2.04 -1.03 -0.69
N 2.21 -0.31 0.47
H -3.09 -0.65 1.63
H -2.30 0.29 2.88
H -1.43 -1.04 2.08
H -0.42 -0.63 0.12
H -0.84 1.98 -1.20
H 0.79 1.21 -2.81
H 1.46 -1.28 -2.66
H 2.58 -1.97 -0.70
H 2.48 -0.80 1.30
H 1.61 0.48 0.63

19
CC(=O)N/C=C\C=C/N conformer 4, 9.5 kJ/mol
C -1.06 2.67 -0.97
C -1.17 1.74 0.21
O -1.98 1.92 1.10
N -0.32 0.66 0.25
C 0.63 0.32 -0.70
C 1.52 -0.68 -0.59
C 1.66 -1.62 0.53
C 0.66 -2.27 1.15
N -0.69 -2.14 0.85
H -1.25 2.14 -1.91
H -0.06 3.10 -1.03
H -1.79 3.45 -0.85
H -0.45 0.06 1.05
H 0.65 0.95 -1.57
H 2.24 -0.76 -1.39
H 2.67 -1.84 0.86
H 0.88 -2.92 1.98
H -0.88 -1.86 -0.10
H -1.26 -2.92 1.13

**CC(=O)N/C=C\C=C\N**

| conformer | shape | ΔE (kJ/mol) |
| --- | --- | --- |
| 1 | C1-C2-N4-C5 -179°; C2-N4-C5-C6 178°; C5-C6-C7-C8 178°; C7-C8-N9-H18 -20° | 0.0 |
| 2 | C1-C2-N4-C5 0°; C2-N4-C5-C6 179°; C5-C6-C7-C8 -180°; C7-C8-N9-H18 -19° | 4.2 |
| 3 | C1-C2-N4-C5 -173°; C2-N4-C5-C6 178°; C5-C6-C7-C8 46°; C7-C8-N9-H18 -146° | 6.6 |
| 4 | C1-C2-N4-C5 4°; C2-N4-C5-C6 -179°; C5-C6-C7-C8 41°; C7-C8-N9-H18 -149° | 12.9 |
| 5 | C1-C2-N4-C5 -5°; C2-N4-C5-C6 179°; C5-C6-C7-C8 -41°; C7-C8-N9-H18 -21° | 13.3 |

19
CC(=O)N/C=C\C=C\N conformer 1, 0.0 kJ/mol
C -1.61 -1.50 -2.79
C -1.43 -0.09 -2.27
O -1.93 0.87 -2.82
N -0.68 0.02 -1.13
C -0.43 1.24 -0.51
C 0.28 1.39 0.62
C 0.88 0.33 1.40
C 1.60 0.57 2.51
N 2.27 -0.38 3.27
H -1.53 -1.48 -3.87
H -2.61 -1.83 -2.53
H -0.89 -2.20 -2.38
H -0.28 -0.82 -0.75
H -0.86 2.08 -1.04
H 0.40 2.40 0.98
H 0.76 -0.71 1.09
H 1.74 1.59 2.85
H 1.97 -1.33 3.13
H 2.37 -0.15 4.24

19
CC(=O)N/C=C\C=C\N conformer 2, 4.2 kJ/mol
C -0.57 -2.32 2.60
C -1.29 -1.09 2.11
O -2.32 -0.70 2.61
N -0.72 -0.42 1.06
C 0.45 -0.74 0.38
C 0.94 -0.05 -0.67
C 0.35 1.12 -1.27
C 0.91 1.75 -2.32
N 0.45 2.92 -2.90
H -0.48 -3.06 1.81
H -1.15 -2.74 3.42
H 0.43 -2.08 2.95
H -1.24 0.39 0.78
H 0.97 -1.61 0.75
H 1.86 -0.42 -1.10
H -0.58 1.52 -0.87
H 1.83 1.37 -2.74
H -0.51 3.15 -2.70
H 0.66 3.03 -3.88

19
CC(=O)N/C=C\C=C\N conformer 3, 6.6 kJ/mol
C -1.91 2.45 -0.06
C -1.88 1.19 0.77
O -2.66 0.99 1.69
N -0.92 0.28 0.41
C -0.83 -0.99 0.99
C 0.06 -1.92 0.63
C 1.12 -1.77 -0.36
C 1.93 -0.70 -0.44
N 2.88 -0.47 -1.43
H -2.09 3.29 0.59
H -0.99 2.60 -0.62
H -2.74 2.38 -0.76
H -0.33 0.48 -0.38
H -1.59 -1.17 1.74
H -0.04 -2.89 1.10
H 1.27 -2.58 -1.06
H 1.86 0.10 0.29
H 3.71 0.01 -1.12
H 3.12 -1.29 -1.98

19
CC(=O)N/C=C\C=C\N conformer 4, 12.9 kJ/mol
C -0.70 -1.04 3.01
C -1.16 -1.20 1.58
O -2.18 -1.79 1.29
N -0.39 -0.62 0.61
C 0.83 0.02 0.77
C 1.54 0.59 -0.22
C 1.16 0.67 -1.63
C -0.07 0.95 -2.08
N -0.46 0.94 -3.42
H -0.58 0.01 3.27
H 0.26 -1.54 3.16
H -1.44 -1.50 3.65
H -0.72 -0.77 -0.33
H 1.22 0.03 1.78
H 2.51 0.99 0.05
H 1.96 0.53 -2.36
H -0.87 1.17 -1.39
H -1.19 1.60 -3.65
H 0.30 0.97 -4.08

**CC(=O)N/C=C\C=C/N(C)C**

| conformer | shape | ΔE (kJ/mol) |
| --- | --- | --- |
| 1 | C1-C2-N4-C5 -178°; C2-N4-C5-C6 -176°; C5-C6-C7-C8 -34°; C7-C8-N9-C10 176° | 0.0 |
| 2 | C1-C2-N4-C5 174°; C2-N4-C5-C6 176°; C5-C6-C7-C8 33°; C7-C8-N9-C10 56° | 0.0 |
| 3 | C1-C2-N4-C5 173°; C2-N4-C5-C6 177°; C5-C6-C7-C8 33°; C7-C8-N9-C10 -176° | 0.1 |
| 4 | C1-C2-N4-C5 -9°; C2-N4-C5-C6 178°; C5-C6-C7-C8 32°; C7-C8-N9-C10 -172° | 8.1 |

**CC(=O)N/C=C\C=C\N(C)C**

| conformer | shape | ΔE (kJ/mol) |
| --- | --- | --- |
| 1 | C1-C2-N4-C5 -179°; C2-N4-C5-C6 177°; C5-C6-C7-C8 178°; C7-C8-N9-C10 -149° | 0.0 |
| 2 | C1-C2-N4-C5 0°; C2-N4-C5-C6 -180°; C5-C6-C7-C8 -179°; C7-C8-N9-C10 149° | 4.0 |
| 3 | C1-C2-N4-C5 -174°; C2-N4-C5-C6 178°; C5-C6-C7-C8 44°; C7-C8-N9-C10 -8° | 7.1 |
| 4 | C1-C2-N4-C5 4°; C2-N4-C5-C6 179°; C5-C6-C7-C8 42°; C7-C8-N9-C10 -7° | 12.9 |
| 5 | C1-C2-N4-C5 173°; C2-N4-C5-C6 53°; C5-C6-C7-C8 179°; C7-C8-N9-C10 8° | 16.4 |

**CC(=O)N/C=C/C=C/S**

| conformer | shape | ΔE (kJ/mol) |
| --- | --- | --- |
| 1 | C1-C2-N4-C5 178°; C2-N4-C5-C6 -180°; C5-C6-C7-C8 -180°; C7-C8-S9-H18 1° | 0.0 |
| 2 | C1-C2-N4-C5 -178°; C2-N4-C5-C6 179°; C5-C6-C7-C8 180°; C7-C8-S9-H18 -180° | 1.5 |
| 3 | C1-C2-N4-C5 0°; C2-N4-C5-C6 180°; C5-C6-C7-C8 180°; C7-C8-S9-H18 0° | 6.1 |
| 4 | C1-C2-N4-C5 0°; C2-N4-C5-C6 -180°; C5-C6-C7-C8 180°; C7-C8-S9-H18 -179° | 7.0 |
| 5 | C1-C2-N4-C5 177°; C2-N4-C5-C6 1°; C5-C6-C7-C8 -179°; C7-C8-S9-H18 0° | 7.4 |

18
CC(=O)N/C=C/C=C/S conformer 1, 0.0 kJ/mol
C -1.57 -1.68 -3.00
C -0.88 -1.70 -1.66
O -0.64 -2.74 -1.07
N -0.56 -0.47 -1.14
C 0.05 -0.31 0.10
C 0.36 0.88 0.63
C 1.00 1.02 1.92
C 1.31 2.21 2.45
S 2.08 2.51 3.99
H -1.17 -2.47 -3.61
H -1.47 -0.72 -3.51
H -2.63 -1.88 -2.84
H -0.78 0.35 -1.68
H 0.25 -1.25 0.60
H 0.13 1.79 0.08
H 1.23 0.11 2.46
H 1.08 3.13 1.92
H 2.21 1.23 4.36

18
CC(=O)N/C=C/C=C/S conformer 2, 1.5 kJ/mol
C 3.36 0.93 1.55
C 2.52 0.06 0.66
O 2.98 -0.90 0.07
N 1.20 0.41 0.58
C 0.28 -0.31 -0.18
C -1.02 0.01 -0.27
C -1.95 -0.76 -1.06
C -3.26 -0.46 -1.15
S -4.37 -1.41 -2.12
H 3.56 0.40 2.48
H 2.89 1.89 1.79
H 4.32 1.11 1.07
H 0.88 1.22 1.09
H 0.71 -1.15 -0.69
H -1.41 0.87 0.27
H -1.56 -1.62 -1.59
H -3.68 0.39 -0.63
H -5.46 -0.68 -1.86

18
CC(=O)N/C=C/C=C/S conformer 3, 6.1 kJ/mol
C 2.85 0.33 1.29
C 2.72 0.71 -0.17
O 3.65 1.13 -0.82
N 1.48 0.57 -0.74
C 0.31 0.12 -0.15
C -0.86 0.02 -0.79
C -2.07 -0.46 -0.15
C -3.25 -0.56 -0.79
S -4.76 -1.12 -0.12
H 2.58 -0.72 1.44
H 2.19 0.93 1.91
H 3.88 0.49 1.58
H 1.45 0.85 -1.71
H 0.40 -0.16 0.89
H -0.93 0.31 -1.83
H -2.00 -0.76 0.89
H -3.33 -0.28 -1.83
H -4.31 -1.38 1.11

18
CC(=O)N/C=C/C=C/S conformer 4, 7.0 kJ/mol
C -1.71 1.05 2.54
C -0.96 2.08 1.73
O -0.97 3.26 1.99
N -0.24 1.62 0.65
C -0.11 0.31 0.22
C 0.62 -0.06 -0.85
C 0.73 -1.43 -1.28
C 1.45 -1.82 -2.35
S 1.56 -3.49 -2.86
H -1.03 0.32 2.97
H -2.44 0.53 1.93
H -2.22 1.58 3.34
H 0.25 2.34 0.15
H -0.65 -0.43 0.80
H 1.15 0.69 -1.42
H 0.19 -2.18 -0.71
H 1.99 -1.09 -2.94
H 2.38 -3.28 -3.89